Conformers (calculated, isolated molecules, atoms numbered as in the SMILES, hydrogens last, ±0.004 eV)

CO[C@@H]1[C@@H]2CCNC[C@H]2CCC[C@@H]1OC1CCCCC1

conformer: shape, relative energy (eV)
- 1: C1-O2-C3-C4 -167°; C12-C13-O14-C15 -60°; C13-O14-C15-C16 -127°; C3 on C4 equatorial; C10 on C9 equatorial; O14 on C15 equatorial, 0.000
- 2: C1-O2-C3-C4 -66°; C12-C13-O14-C15 137°; C13-O14-C15-C16 -79°, 0.001
- 3: C1-O2-C3-C4 -69°; C12-C13-O14-C15 134°; C13-O14-C15-C16 -78°, 0.008
- 4: C1-O2-C3-C4 -149°; C12-C13-O14-C15 139°; C13-O14-C15-C16 -80°, 0.048
- 5: C1-O2-C3-C4 -150°; C12-C13-O14-C15 146°; C13-O14-C15-C16 -74°, 0.068

CO[C@@H]1[C@@H]2CCNC[C@H]2CCC[C@H]1OC1CCCCC1

- 1: C1-O2-C3-C4 -126°; C12-C13-O14-C15 -87°; C13-O14-C15-C16 -85°, 0.000
- 2: C1-O2-C3-C4 -123°; C12-C13-O14-C15 -108°; C13-O14-C15-C16 -170°, 0.025
- 3: C1-O2-C3-C4 -160°; C12-C13-O14-C15 -89°; C13-O14-C15-C16 -84°, 0.083
- 4: C1-O2-C3-C4 -148°; C12-C13-O14-C15 -84°; C13-O14-C15-C16 166°, 0.091
- 5: C1-O2-C3-C4 -141°; C12-C13-O14-C15 -145°; C13-O14-C15-C16 80°, 0.107

CO[C@@H]1[C@H]2CCNC[C@@H]2CCC[C@H]1OC1CCCCC1

- 1: C1-O2-C3-C4 -143°; C12-C13-O14-C15 -142°; C13-O14-C15-C16 -158°; C3 on C4 equatorial; C10 on C9 equatorial; O14 on C15 equatorial, 0.000
- 2: C1-O2-C3-C4 -145°; C12-C13-O14-C15 -114°; C13-O14-C15-C16 -75°; C3 on C4 equatorial; C10 on C9 equatorial; O14 on C15 equatorial, 0.054
- 3: C1-O2-C3-C4 53°; C12-C13-O14-C15 -140°; C13-O14-C15-C16 -156°; C3 on C4 equatorial; C10 on C9 equatorial; O14 on C15 equatorial, 0.098
- 4: C1-O2-C3-C4 -146°; C12-C13-O14-C15 -118°; C13-O14-C15-C16 65°; C3 on C4 equatorial; C10 on C9 equatorial; O14 on C15 equatorial, 0.122
- 5: C1-O2-C3-C4 -121°; C12-C13-O14-C15 -116°; C13-O14-C15-C16 -167°, 0.148